Calculated isomers of C15H22BN3O2 (isolated molecules, 298.15 K, ±0.3 kcal/mol):

| isomer | enthalpy above the lowest of these (kcal/mol) |
| --- | --- |
| C=COB(O)[C@H]1CCC[C@@H]2Cc3ccncc3N[C@@]21NC | 4.7 |
| C=COB(O)[C@H]1CCC[C@@H]2Cc3ccncc3N[C@]21NC | 3.8 |
| C=COB(O)[C@H]1CCC[C@H]2Cc3ccncc3N[C@]21NC | 1.1 |
| C=COB(O)[C@H]1CCC[C@H]2Cc3ccncc3N[C@@]21NC | 0.0 |